Calculated enthalpies of homolysis (isolated molecules, 298.15 K, ±0.02 eV)

N#Cc1c[nH]c(F)n1:

bond,radicals formed,enthalpy of homolysis (eV)
C-C,[C]#N + Fc1n[c]c[nH]1,5.976
C-F,N#Cc1c[nH][c]n1 + fluorine atom ([F]),5.603
C-H,N#Cc1[c][nH]c(F)n1 + hydrogen atom ([H]),5.301
N-H,N#CC1=C[N]C(F)=N1 + hydrogen atom ([H]),4.019

N#Cc1c[nH]c(N)n1:

bond,radicals formed,enthalpy of homolysis (eV)
C-C,[C]#N + Nc1n[c]c[nH]1,6.037
C-H,N#Cc1[c][nH]c(N)n1 + hydrogen atom ([H]),5.270
C-N,N#Cc1c[nH][c]n1 + amino radical ([NH2]),4.852
N-H,N#Cc1c[nH]c([NH])n1 + hydrogen atom ([H]),3.780
N-H,N#CC1=C[N]C(N)=N1 + hydrogen atom ([H]),3.544

N#Cc1c[nH]c(S)n1:

bond,radicals formed,enthalpy of homolysis (eV)
C-C,[C]#N + Sc1n[c]c[nH]1,5.994
C-H,N#Cc1[c][nH]c(S)n1 + hydrogen atom ([H]),5.289
C-S,N#Cc1c[nH][c]n1 + sulfanyl radical ([SH]),4.004
N-H,N#CC1=C[N]C(S)=N1 + hydrogen atom ([H]),3.864
S-H,N#Cc1c[nH]c([S])n1 + hydrogen atom ([H]),3.405